**Calculated tautomers (isolated molecules, 298.15 K, from a machine-learned potential, ±2 kJ/mol)**

tautomer A	tautomer B	ΔH (A to B) (kJ/mol)	ΔG (A to B) (kJ/mol)
N=C(O)c1ccc2ccc(C(=N)O)nc2c1	NC(=O)c1ccc2ccc(C(N)=O)nc2c1	-96	-100
N=C(O)c1ccc2ccc(C(N)=O)nc2c1	NC(=O)c1ccc2ccc(C(N)=O)nc2c1	-49	-50
N=C(O)c1ccc2ccc(C(N)=O)cc2n1	NC(=O)c1ccc2ccc(C(N)=O)nc2c1	-47	-49
NCN=c1nn[nH][nH]1	NCNc1nn[nH]n1	-122	-125
NCNc1nnn[nH]1	NCNc1nn[nH]n1	-2	-3
NCN=c1[nH]nn[nH]1	NCNc1nn[nH]n1	-48	-48
CN(C)c1cnc(C(=N)O)cn1	CN(C)c1cnc(C(N)=O)cn1	-51	-53